Calculated electron affinities of radicals (isolated molecules, 298.15 K, from a machine-learned potential, ±0.4 kcal/mol):

radical: anion | electron affinity (kcal/mol)
- [CH2]C(=O)NC(C)O: [CH2-]C(=O)NC(C)O | 43.7
- CC(=O)NC(C)[O]: CC(=O)NC(C)[O-] | 59.8
- CC(=O)[N]C(C)O: CC(=O)[N-]C(C)O | 70.1